Bond lengths and angles of CC(C)(C)[C@@H]1N[C@@H](C(=O)O)C[C@H]1S(=O)(=O)c1ncns1, computed (gas phase, atoms numbered as in the SMILES, hydrogens last)

bond     length (Å)
C1-C2    1.527
C2-C3    1.527
C2-C4    1.529
C2-C5    1.543
C5-N6    1.463
N6-C7    1.451
C7-C8    1.508
C8=O9    1.204
C8-O10   1.343
C7-C11   1.555
C11-C12  1.532
C12-S13  1.780
S13=O14  1.435
S13=O15  1.428
S13-C16  1.775
C16:N17  1.308
N17:C18  1.363
C18:N19  1.316
N19:S20  1.637
C12-C5   1.549
S20:C16  1.704

angle      value (degrees)
C1-C2-C3   109.1
C1-C2-C4   108.6
C1-C2-C5   107.8
C3-C2-C4   110.1
C3-C2-C5   111.6
C4-C2-C5   109.6
C2-C5-N6   113.0
C2-C5-C12  113.1
N6-C5-C12  105.5
C5-N6-C7   109.9
N6-C7-C8   110.4
N6-C7-C11  108.1
C8-C7-C11  110.3
C7-C8-O9   125.2